## Calculated conformers (isolated molecules, atoms numbered as in the SMILES, hydrogens last, ±0.004 eV)

### CNc1ccc2ncccc2c1

conformer: shape | energy above the lowest (eV)
1: C1-N2-C3-C4 167° | 0.000
2: C1-N2-C3-C4 21° | 0.062

### N#C[C@](N)(C=O)Cc1ccc(F)cc1

1: C2-C3-N4-H15 -77°; C2-C3-C5-O6 114°; C2-C3-C7-C8 -67°; C3-C7-C8-C9 -91° | 0.000
2: C2-C3-N4-H15 -61°; C2-C3-C5-O6 128°; C2-C3-C7-C8 -178°; C3-C7-C8-C9 90° | 0.038
3: C2-C3-N4-H15 -51°; C2-C3-C5-O6 148°; C2-C3-C7-C8 64°; C3-C7-C8-C9 -84° | 0.047
4: C2-C3-N4-H15 175°; C2-C3-C5-O6 -129°; C2-C3-C7-C8 -68°; C3-C7-C8-C9 -96° | 0.081

### C[C@]1(N)CS[C@H]2CCCCC[C@]2(Cc2nnn[nH]2)C1

1: C1-C2-N3-H23 -43°; C11-C12-C13-C14 -66°; C12-C13-C14-N15 99°; C1 on C2 equatorial; N3 on C2 axial; C7 on C6 equatorial; C11 on C12 equatorial; C13 on C12 axial; hydrogen bond N18-H···N3 1.96 Å | 0.000
2: C1-C2-N3-H23 -55°; C11-C12-C13-C14 74°; C12-C13-C14-N15 -85°; C1 on C2 equatorial; N3 on C2 axial; C7 on C6 equatorial; C11 on C12 equatorial; C13 on C12 axial | 0.228
3: C1-C2-N3-H23 84°; C11-C12-C13-C14 -59°; C12-C13-C14-N15 -78°; C1 on C2 equatorial; N3 on C2 axial; C7 on C6 equatorial; C11 on C12 equatorial; C13 on C12 axial | 0.256
4: C1-C2-N3-H23 -151°; C11-C12-C13-C14 77°; C12-C13-C14-N15 -88°; C1 on C2 equatorial; N3 on C2 axial; C7 on C6 equatorial; C11 on C12 equatorial; C13 on C12 axial | 0.258
5: C1-C2-N3-H23 -162°; C11-C12-C13-C14 -62°; C12-C13-C14-N15 -90°; C1 on C2 equatorial; N3 on C2 axial; C7 on C6 equatorial; C11 on C12 equatorial; C13 on C12 axial | 0.301

### C[C@]1(N)CS[C@@H]2CCCCC[C@@]2(Cc2nnn[nH]2)C1

1: C1-C2-N3-H23 -176°; C11-C12-C13-C14 63°; C12-C13-C14-N15 -75°; C1 on C2 axial; N3 on C2 equatorial; C7 on C6 equatorial; C11 on C12 equatorial; C13 on C12 axial | 0.000
2: C1-C2-N3-H23 170°; C11-C12-C13-C14 54°; C12-C13-C14-N15 68°; C1 on C2 axial; N3 on C2 equatorial; C7 on C6 equatorial; C11 on C12 equatorial; C13 on C12 axial | 0.030
3: C1-C2-N3-H23 -175°; C11-C12-C13-C14 54°; C12-C13-C14-N15 83°; C1 on C2 axial; N3 on C2 equatorial; C7 on C6 equatorial; C11 on C12 equatorial; C13 on C12 axial | 0.032
4: C1-C2-N3-H23 -54°; C11-C12-C13-C14 67°; C12-C13-C14-N15 123°; C1 on C2 axial; N3 on C2 equatorial; C7 on C6 equatorial; C11 on C12 equatorial; C13 on C12 axial | 0.057
5: C1-C2-N3-H23 57°; C11-C12-C13-C14 64°; C12-C13-C14-N15 97° | 0.073

### CO/C(Cc1ccccc1)=N/CC#N

1: C1-O2-C3-C4 -179°; O2-C3-C4-C5 -121°; C3-C4-C5-C6 -131°; C3-N11-C12-C13 60° | 0.000
2: C1-O2-C3-C4 179°; O2-C3-C4-C5 -55°; C3-C4-C5-C6 -84°; C3-N11-C12-C13 -75° | 0.053
3: C1-O2-C3-C4 178°; O2-C3-C4-C5 -114°; C3-C4-C5-C6 -138°; C3-N11-C12-C13 -106° | 0.054
4: C1-O2-C3-C4 -179°; O2-C3-C4-C5 112°; C3-C4-C5-C6 -48°; C3-N11-C12-C13 -161° | 0.056

### CO/C(Cc1ccccc1)=N\CC#N

1: C1-O2-C3-C4 -5°; O2-C3-C4-C5 -71°; C3-C4-C5-C6 -34°; C3-N11-C12-C13 72° | 0.000
2: C1-O2-C3-C4 -15°; O2-C3-C4-C5 -70°; C3-C4-C5-C6 136°; C3-N11-C12-C13 -67° | 0.014
3: C1-O2-C3-C4 -7°; O2-C3-C4-C5 -72°; C3-C4-C5-C6 -41°; C3-N11-C12-C13 -180° | 0.032